Enthalpies of isomers (calculated, gas phase, 298.15 K, ±0.9 kJ/mol)

**C9H16O3S**

isomer	relative enthalpy (kJ/mol)
C[C@H](CC1CC1)OC(=O)C[S@@](C)=O	0
C[C@H](CC1CC1)OC(=O)C[S@](C)=O	2

**C9H16S**

isomer	relative enthalpy (kJ/mol)
C=C[C@H]1SCC[C@@H]1C(C)C	0
C=C[C@H]1SCC[C@H]1C(C)C	2